A distorted molecule: calculated positions (nm) and forces (kJ/mol/nm, ±9); atoms in the order of the SMILES, hydrogens last

C=C(/C=C\[S@@](C)=O)[S@@](C)=O:

Energy above the relaxed shape: 22.7 kJ/mol

C1: at (-0.2134, 0.0382, 0.0113); force (506, -846, 153)
C2: at (-0.1245, -0.0557, 0.0471); force (-722, -173, 837)
C3: at (-0.0272, -0.1250, -0.0326); force (948, 804, -1598)
C4: at (0.0546, -0.0661, -0.1240); force (-870, -55, 531)
S5: at (0.0470, 0.1097, -0.1466); force (136, 421, 539)
C6: at (0.2090, 0.1240, -0.2158); force (1485, 1699, 928)
O7: at (-0.0462, 0.1438, -0.2557); force (-421, -111, -356)
S8: at (-0.1385, -0.1246, 0.2159); force (-195, 1543, -94)
C9: at (0.0214, -0.0541, 0.2699); force (-874, -423, 542)
O10: at (-0.2429, -0.0425, 0.2848); force (428, -633, -220)
H11: at (-0.2184, 0.0689, -0.0911); force (-55, 363, -308)
H12: at (-0.2839, 0.0714, 0.0850); force (-204, 224, 172)
H13: at (-0.0219, -0.2310, -0.0233); force (52, -683, 203)
H14: at (0.1192, -0.1192, -0.1916); force (134, -369, 26)
H15: at (0.2837, 0.0912, -0.1386); force (-607, 255, -712)
H16: at (0.2173, 0.0670, -0.3049); force (25, -601, -747)
H17: at (0.2293, 0.2335, -0.2416); force (-428, -1423, 454)
H18: at (0.0999, -0.0971, 0.2101); force (371, -68, -116)
H19: at (0.0267, -0.0861, 0.3743); force (303, 165, -149)
H20: at (0.0153, 0.0544, 0.2623); force (-10, -90, -82)

Bond to hydrogen, length, relaxed length, force on H away from its neighbour:
C1–H11 0.1070 0.1081 401
C1–H12 0.1073 0.1083 322
C3–H13 0.1065 0.1086 700
C4–H14 0.1075 0.1084 246
C6–H15 0.1123 0.1088 -968
C6–H16 0.1061 0.1088 952
C6–H17 0.1143 0.1087 -1542
C9–H18 0.1076 0.1088 362
C9–H19 0.1093 0.1087 -176
C9–H20 0.1089 0.1088 -83